Computed geometry of CC[C@H](O)CC1CC1, C7H14O (isolated molecules, Å, at the energy minimum):

Rotational constants (GHz): 5.645, 0.957, 0.871

22
CC[C@H](O)CC1CC1 C7H14O
H -0.13 2.73 -2.15
H -0.43 1.94 -3.70
O 0.25 1.54 0.07
H -1.70 2.00 -2.48
H 0.07 -2.55 3.07
H -1.27 -0.93 1.74
H -0.42 -1.69 -0.55
H 1.14 -0.97 -0.17
H 0.95 0.47 -2.21
C 0.76 -0.52 2.49
H -0.61 -0.27 -2.56
C -0.22 -1.03 1.47
C -0.41 0.45 -0.57
C -0.62 1.89 -2.63
C -0.13 0.57 -2.05
C 0.57 -1.99 2.29
H 1.68 -0.08 2.12
C 0.07 -0.88 0.00
H 0.20 1.39 1.02
H -1.49 0.53 -0.40
H 0.39 -0.08 3.40
H 1.36 -2.53 1.79